Computed proton affinities (isolated molecules, 298.15 K, ±0.5 kcal/mol)

**CC(=O)NCOCC(N)=O**

ion formed: atom; proton affinity (kcal/mol)
- CC(=[OH+])NCOCC(N)=O: O; 225.6
- CC(=O)NCOCC(N)=[OH+]: O; 218.8

**CC(=O)NCOCC1CO1**

- CC(=[OH+])NCOCC1CO1: O; 218.9

**CC(=O)NCOCCC#N**

- CC(=[OH+])NCOCCC#N: O; 214.9
- CC(=O)NCOCCC#[NH+]: N; 198.2